# Calculated enthalpies of homolysis (isolated molecules, 298.15 K, from a machine-learned potential, ±0.5 kcal/mol)

## CC(C)CC(N)CCO

bond: radicals formed; enthalpy of homolysis (kcal/mol)
C-C: [CH3] + C[CH]CC(N)CCO; 87.0
C-C: C[CH]C + [CH2]C(N)CCO; 87.0
C-C: [CH2]C(C)C + N[CH]CCO; 83.3
C-N: CC(C)C[CH]CCO + [NH2]; 88.0
C-C: CC(C)C[CH]N + [CH2]CO; 84.5
C-C: [CH2]C(N)CC(C)C + [CH2]O; 88.9
C-O: [CH2]CC(N)CC(C)C + [OH]; 96.2
C-H: [CH2]C(C)CC(N)CCO + [H]; 101.9
C-H: C[C](C)CC(N)CCO + [H]; 95.6
C-H: CC(C)[CH]C(N)CCO + [H]; 99.2
C-H: CC(C)C[C](N)CCO + [H]; 90.8
N-H: CC(C)CC([NH])CCO + [H]; 101.2
C-H: CC(C)CC(N)[CH]CO + [H]; 100.2
C-H: CC(C)CC(N)C[CH]O + [H]; 92.2
O-H: CC(C)CC(N)CC[O] + [H]; 106.5

## NC(=O)NCCl

C-N: [NH2] + O=[C]NCCl; 98.7
C-N: N[C]=O + [NH]CCl; 94.4
C-N: [NH]C(N)=O + [CH2]Cl; 91.2
C-Cl: [CH2]NC(N)=O + [Cl]; 79.2
N-H: [NH]C(=O)NCCl + [H]; 109.0
N-H: NC(=O)[N]CCl + [H]; 106.1
C-H: NC(=O)N[CH]Cl + [H]; 95.9

## CS(=O)(=O)C1CC(Cc2ccccc2)CCC1=O

C-S: [CH3] + O=C1CCC(Cc2ccccc2)CC1[S](=O)=O; 73.5
C-S: C[S](=O)=O + O=C1[CH]CC(Cc2ccccc2)CC1; 63.2
C-C: CS(=O)(=O)C1C[CH]CCC1=O + [CH2]c1ccccc1; 78.3
C-C: [CH2]C1CCC(=O)C(S(C)(=O)=O)C1 + [c]1ccccc1; 103.9
C-H: [CH2]S(=O)(=O)C1CC(Cc2ccccc2)CCC1=O + [H]; 104.6
C-H: CS(=O)(=O)[C]1CC(Cc2ccccc2)CCC1=O + [H]; 94.4
C-H: CS(=O)(=O)C1[CH]C(Cc2ccccc2)CCC1=O + [H]; 97.5
C-H: CS(=O)(=O)C1C[C](Cc2ccccc2)CCC1=O + [H]; 97.4
C-H: CS(=O)(=O)C1CC([CH]c2ccccc2)CCC1=O + [H]; 88.1
C-H: CS(=O)(=O)C1CC(Cc2[c]cccc2)CCC1=O + [H]; 112.7
C-H: CS(=O)(=O)C1CC(Cc2c[c]ccc2)CCC1=O + [H]; 112.6
C-H: CS(=O)(=O)C1CC(Cc2cc[c]cc2)CCC1=O + [H]; 113.0
C-H: CS(=O)(=O)C1CC(Cc2ccccc2)[CH]CC1=O + [H]; 99.3
C-H: CS(=O)(=O)C1CC(Cc2ccccc2)C[CH]C1=O + [H]; 92.0